**Computed conformers (gas phase, atoms numbered as in the SMILES, hydrogens last, machine-learned potential, ±0.1 kcal/mol)**

CC(=O)O/C=C/C1CC1

conformer,shape,relative energy (kcal/mol)
1,C1-C2-O4-C5 180°; C2-O4-C5-C6 -179°; C5-C6-C7-C8 -24°,0.00
2,C1-C2-O4-C5 -180°; C2-O4-C5-C6 -179°; C5-C6-C7-C8 -36°,1.38
3,C1-C2-O4-C5 179°; C2-O4-C5-C6 -37°; C5-C6-C7-C8 -98°,3.60
4,C1-C2-O4-C5 -5°; C2-O4-C5-C6 145°; C5-C6-C7-C8 -95°,6.51
5,C1-C2-O4-C5 0°; C2-O4-C5-C6 174°; C5-C6-C7-C8 -25°,6.65

CC(=O)O/C=C\C1CC1

conformer,shape,relative energy (kcal/mol)
1,C1-C2-O4-C5 -179°; C2-O4-C5-C6 -178°; C5-C6-C7-C8 146°,0.00
2,C1-C2-O4-C5 -180°; C2-O4-C5-C6 -180°; C5-C6-C7-C8 36°,1.81
3,C1-C2-O4-C5 4°; C2-O4-C5-C6 -143°; C5-C6-C7-C8 -145°,6.11
4,C1-C2-O4-C5 -3°; C2-O4-C5-C6 158°; C5-C6-C7-C8 -148°,6.16
5,C1-C2-O4-C5 3°; C2-O4-C5-C6 -145°; C5-C6-C7-C8 30°,7.84